**Electron affinities of radicals, computed (isolated molecules, 298.15 K, from a machine-learned potential, ±0.02 eV)**

radical	anion	electron affinity (eV)
C=CC1CC[C](C#N)CC1	C=CC1CC[C-](C#N)CC1	1.361
O=C(Oc1ccccc1[N]c1cncs1)c1ccccc1	O=C(Oc1ccccc1[N-]c1cncs1)c1ccccc1	2.350
O=CCC(=O)[CH]Br	O=CCC(=O)[CH-]Br	2.508
O=C[CH]C(=O)CBr	O=C[CH-]C(=O)CBr	3.186
COC1CCCC1P([O])(=O)O	COC1CCCC1P(=O)([O-])O	4.293